Reaction thermochemistry (computed, isolated molecules, 298.15 K, machine-learned potential, ±0.02 eV)

reaction	ΔH (eV)
CN(C)CNC[N+](=O)[O-] + ClCl ⇌ CN(C)C(Cl)NC[N+](=O)[O-] + Cl	-1.521
COC(Cl)Cl + ClCl ⇌ COC(Cl)(Cl)Cl + Cl	-0.986